**Isomers (computed, gas phase, 298.15 K, ±0.5 kcal/mol)**

C11H13N

isomer,ΔH relative to the lowest isomer listed (kcal/mol)
CC(C)c1cc2ccccc2[nH]1,0.0
Cc1ccc(N2C=CCC2)cc1,23.4
C=CCC(=N)c1ccc(C)cc1,25.4
C=CC/C=N/Cc1ccccc1,37.2
C#Cc1ccc(C(C)(C)C)nc1,43.3

C9H13N5O3S2

isomer,ΔH relative to the lowest isomer listed (kcal/mol)
NC(=O)[C@@H]1CC[C@@H](NC(=O)Nc2cnns2)SCO1,0.0
NC(=O)[C@@H]1CC[C@H](NC(=O)Nc2cnns2)SCO1,0.3

C5H6F5NO

isomer,ΔH relative to the lowest isomer listed (kcal/mol)
O=C(CC(F)(F)F)NCC(F)F,0.0
N=C(CC(F)F)OCC(F)(F)F,17.8